# Isomers, computed (gas phase, 298.15 K)

## C13H22N4O3 (±0.3 kcal/mol)

isomer,relative enthalpy (kcal/mol)
CC[C@@H]1CCC[C@H](NC(C)=O)CC[C@H]1Oc1nnno1,2.8
CC[C@@H]1CCC[C@@H](NC(C)=O)CC[C@@H]1Oc1nnno1,2.5
CC[C@@H]1CCC[C@@H](NC(C)=O)CC[C@H]1Oc1nnno1,1.2
CC[C@@H]1CCC[C@H](NC(C)=O)CC[C@@H]1Oc1nnno1,0.0

## C17H14N2O (±0.9 kcal/mol)

isomer,relative enthalpy (kcal/mol)
C(=N\c1cccc2ccccc12)/[C@@H]1CCc2ocnc21,44.9
O=C(CCc1ccccn1)c1nccc2ccccc12,20.8
Cc1cccnc1NC(=O)c1cccc2ccccc12,4.3
O=C(Nc1ccccc1)Nc1cccc2ccccc12,0.0

## C12H15N3O4S2 (±0.9 kcal/mol)

isomer,relative enthalpy (kcal/mol)
CO[C@@]1(CO)C[C@H](/C=C/c2nnccc2[N+](=O)[O-])SCS1,110.7
C#Cc1c(N(C)[C@@H](SC)C(=O)OC)cnnc1S(C)(=O)=O,79.0
CC(C)(C)c1sc(/C=N\O)cc1S(=O)(=O)Nc1cnco1,48.4
Cc1cc([C@@H](O)c2c(S)cccc2OCS(N)(=O)=O)n[nH]1,12.5
NS(=O)(=O)[C@@H](C(=O)c1ccncn1)C(=O)[C@@H]1CCCCS1,0.0

## C8H15NOS (±0.5 kcal/mol)

isomer,relative enthalpy (kcal/mol)
CSCC(=N)OCC1CCC1,26.0
C[S@@](=O)C[C@@H](C#N)C(C)(C)C,16.7
CS[C@@H](C)C(=O)NCC1CC1,9.8
C=C[C@@H](CSC)C(=O)NCC,5.2
C=CCNC(=O)[C@@H](CC)CS,4.5
CS[C@@H]1CCC[C@@H](C(C)=O)N1,0.0

## C7H11F (±0.18 kcal/mol)

isomer,relative enthalpy (kcal/mol)
FC1C[C@@H]2CC[C@H]2C1,20.8
F[C@@H]1C[C@H]2CC[C@H]2C1,0.9
F[C@H]1C[C@H]2CC[C@H]2C1,0.0

## C5H7NO4S (±0.2 kcal/mol)

isomer,relative enthalpy (kcal/mol)
CSC(=O)/C=C\[C@@H](O)[N+](=O)[O-],1.0
CSC(=O)/C=C/[C@@H](O)[N+](=O)[O-],0.0